Enthalpies of isomers (calculated, isolated molecules, 298.15 K)

C11H10F3NO3 (±0.012 eV)

isomer                                           relative enthalpy (eV)
O=[N+]([O-])c1ccc([C@@H]2CC[C@H]2OC(F)(F)F)cc1   0.000
O=[N+]([O-])c1ccc([C@@H]2CC[C@@H]2OC(F)(F)F)cc1  0.093

C12H8N2O4 (±0.03 eV)

isomer                                             relative enthalpy (eV)
N#Cc1ccc([C@@H]2C(=O)NC(=O)[C@H]2C(=O)O)cc1        0.000
O=C(O)c1cccnc1-c1ccc([N+](=O)[O-])cc1              3.490
CC(=O)c1c([N+](=O)[O-])ncc2cc(C=O)ccc12            4.318
Cc1c([N+](=O)[O-])cc(C=O)c2cncc(C=O)c12            4.795
C#C[C@@H]1C(=O)NC(=O)[C@H]1c1ccc([N+](=O)[O-])cc1  4.854
O=[N+]([O-])c1cc(-c2ccccc2)cc([N+](=O)[O-])c1      6.525

C6H11NO2S (±0.02 eV)

isomer                     relative enthalpy (eV)
C/N=C(/CSC)CC(=O)O         0.000
C/N=C(\CC(=O)OC)SC         0.374
C/N=C(\CC(C)=O)[S@@](C)=O  1.338

C15H13NO2 (±0.012 eV)

isomer                                   relative enthalpy (eV)
C/C=C/c1cccc(-c2ccc([N+](=O)[O-])cc2)c1  0.000
C/C=C\c1cccc(-c2ccc([N+](=O)[O-])cc2)c1  0.078